# Effects of one substituent, computed (isolated molecules, 298.15 K, ±2 kJ/mol)

## Bond dissociation enthalpy

{"substituent": "phenyl", "molecule": "CC(C)COc1cccc(-c2ccccc2)c1", "product": "CC(C)[CH]Oc1cccc(-c2ccccc2)c1 + [H]", "bond_dissociation_enthalpy_kj_per_mol": 404}
{"substituent": "chloro", "molecule": "CC(C)COc1cccc(Cl)c1", "product": "CC(C)[CH]Oc1cccc(Cl)c1 + [H]", "bond_dissociation_enthalpy_kj_per_mol": 406}
{"substituent": "acetoxy", "molecule": "CC(=O)Oc1cccc(OCC(C)C)c1", "product": "CC(=O)Oc1cccc(O[CH]C(C)C)c1 + [H]", "bond_dissociation_enthalpy_kj_per_mol": 406}
{"substituent": "nitro", "molecule": "CC(C)COc1cccc([N+](=O)[O-])c1", "product": "CC(C)[CH]Oc1cccc([N+](=O)[O-])c1 + [H]", "bond_dissociation_enthalpy_kj_per_mol": 408}
{"substituent": "isopropyl", "molecule": "CC(C)COc1cccc(C(C)C)c1", "product": "CC(C)[CH]Oc1cccc(C(C)C)c1 + [H]", "bond_dissociation_enthalpy_kj_per_mol": 403}

{"substituent": "H", "molecule": "CC(C)OC(=O)CCCO", "product": "CC(C)OC(=O)[CH]CCO + [H]", "bond_dissociation_enthalpy_kj_per_mol": 394}
{"substituent": "difluoromethyl", "molecule": "CC(CC(F)F)OC(=O)CCCO", "product": "CC(CC(F)F)OC(=O)[CH]CCO + [H]", "bond_dissociation_enthalpy_kj_per_mol": 395}
{"substituent": "methylthio", "molecule": "CSCC(C)OC(=O)CCCO", "product": "CSCC(C)OC(=O)[CH]CCO + [H]", "bond_dissociation_enthalpy_kj_per_mol": 396}
{"substituent": "phenoxy", "molecule": "CC(COc1ccccc1)OC(=O)CCCO", "product": "CC(COc1ccccc1)OC(=O)[CH]CCO + [H]", "bond_dissociation_enthalpy_kj_per_mol": 398}
{"substituent": "benzyl", "molecule": "CC(CCc1ccccc1)OC(=O)CCCO", "product": "CC(CCc1ccccc1)OC(=O)[CH]CCO + [H]", "bond_dissociation_enthalpy_kj_per_mol": 400}

## Deprotonation enthalpy

{"substituent": "fluoro", "molecule": "C#CCC(F)CN", "product": "C#CCC(F)C[NH-]", "deprotonation_enthalpy_kj_per_mol": 1614}
{"substituent": "4-(trifluoromethyl)phenyl", "molecule": "C#CCC(CN)c1ccc(C(F)(F)F)cc1", "product": "C#CCC(C[NH-])c1ccc(C(F)(F)F)cc1", "deprotonation_enthalpy_kj_per_mol": 1589}
{"substituent": "4-nitrophenyl", "molecule": "C#CCC(CN)c1ccc([N+](=O)[O-])cc1", "product": "C#CCC(C[NH-])c1ccc([N+](=O)[O-])cc1", "deprotonation_enthalpy_kj_per_mol": 1572}
{"substituent": "4-fluorophenyl", "molecule": "C#CCC(CN)c1ccc(F)cc1", "product": "C#CCC(C[NH-])c1ccc(F)cc1", "deprotonation_enthalpy_kj_per_mol": 1606}
{"substituent": "amino", "molecule": "C#CCC(N)CN", "product": "C#CCC(N)C[NH-]", "deprotonation_enthalpy_kj_per_mol": 1624}